Enthalpies of homolysis, calculated (isolated molecules, 298.15 K, ±0.5 kcal/mol)

C#CC(O)C(=O)CC#CC

bond,radicals formed,enthalpy of homolysis (kcal/mol)
C-H,[C]#CC(O)C(=O)CC#CC + [H] (hydrogen atom),132.9
C-C,[C]#CCC(=O)C(O)C#C + [CH3] (methyl radical),126.8
C-C,C#CC(O)C([CH2])=O + [C]#CC,117.3
O-H,C#CC([O])C(=O)CC#CC + [H] (hydrogen atom),108.7
C-C,[C]#C + CC#CCC(=O)[CH]O,102.0
C-H,C#CC(O)C(=O)CC#C[CH2] + [H] (hydrogen atom),91.5
C-H,C#CC(O)C(=O)[CH]C#CC + [H] (hydrogen atom),82.6
C-O,C#C[CH]C(=O)CC#CC + [OH] (hydroxyl radical),78.7
C-C,C#CC(O)[C]=O + [CH2]C#CC,75.4
C-H,C#C[C](O)C(=O)CC#CC + [H] (hydrogen atom),73.4
C-C,C#C[CH]O + CC#CC[C]=O,69.4

C#CC(O)C(=O)CC(=C)C

bond,radicals formed,enthalpy of homolysis (kcal/mol)
C-H,[C]#CC(O)C(=O)CC(=C)C + [H] (hydrogen atom),133.0
C-H,[CH]=C(C)CC(=O)C(O)C#C + [H] (hydrogen atom),112.2
O-H,C#CC([O])C(=O)CC(=C)C + [H] (hydrogen atom),108.5
C-C,[C]#C + C=C(C)CC(=O)[CH]O,102.9
C-C,C#CC(O)C(=O)C[C]=C + [CH3] (methyl radical),100.6
C-C,C#CC(O)C([CH2])=O + C=[C]C,92.6
C-H,C#CC(O)C(=O)CC([CH2])=C + [H] (hydrogen atom),88.7
C-H,C#CC(O)C(=O)[CH]C(=C)C + [H] (hydrogen atom),82.0
C-O,C#C[CH]C(=O)CC(=C)C + [OH] (hydroxyl radical),79.5
C-C,C#CC(O)[C]=O + [CH2]C(=C)C,74.8
C-H,C#C[C](O)C(=O)CC(=C)C + [H] (hydrogen atom),72.4
C-C,C#C[CH]O + C=C(C)C[C]=O,68.6